Bonds broken and formed (computed, gas phase, 298.15 K, bond dissociation enthalpies in kJ/mol, machine-learned potential, ±2 kJ/mol)

C=COCC(C)C + Br -> C=COCC(C)Br + C: ΔH 2.6 kJ/mol
  broken: C-C in C=COCC(C)C 375.6, Br-H in Br 364.7
  formed: C-Br in C=COCC(C)Br 299.7, C-H in C 438.0

C#CC(C=C)N=C=O + ClCl -> Cl + C#CC(Cl)(C=C)N=C=O: ΔH -111.2 kJ/mol
  broken: H-C in C#CC(C=C)N=C=O 299.4, Cl-Cl in ClCl 242.0
  formed: H-Cl in Cl 431.1, C-Cl in C#CC(Cl)(C=C)N=C=O 221.5